# Isomers of C8H14O2S, computed (gas phase, 298.15 K, ±0.2 kcal/mol)

isomer                          relative enthalpy (kcal/mol)
OCC[C@@H]1SCO[C@@H]2CC[C@H]12   0.0
OCC[C@@H]1SCO[C@H]2CC[C@H]21    0.8
OCC[C@@H]1SCO[C@@H]2CC[C@@H]12  3.7
OCC[C@@H]1SCO[C@H]2CC[C@@H]21   4.9